Computed geometry (gas phase, Å, at the energy minimum)

25
C12H9F3O
C -1.01 1.26 -0.74
H -2.08 2.33 -2.23
H 1.71 0.33 3.22
H -0.12 -1.24 -3.54
C -0.20 0.14 -0.41
C -1.38 2.25 0.33
O 1.61 -1.54 2.33
C -1.47 1.46 -2.02
C 0.11 -0.77 -1.46
H 0.25 -0.62 3.60
C 1.08 -1.22 1.13
H -1.52 0.73 -4.04
C -1.15 0.56 -3.04
H 1.16 -2.59 -1.97
F -2.14 3.25 -0.14
C 0.92 -1.90 -1.17
C 1.33 -0.67 3.42
H 2.01 -2.98 0.32
H 0.07 0.57 1.69
C 0.30 -0.11 0.89
H 1.83 -1.10 4.28
F -0.30 2.83 0.88
C -0.37 -0.54 -2.76
C 1.40 -2.12 0.09
F -2.06 1.68 1.34
SMILES: COc1ccc2cccc(C(F)(F)F)c2c1

18
C4H7NO5S
O -0.41 2.27 -1.29
C 1.07 0.19 -1.08
O 1.52 1.28 1.03
S -0.58 0.87 -1.10
C -1.94 -0.57 0.70
H 1.51 0.44 -2.05
C -1.09 -1.76 1.08
H -1.66 -2.65 1.39
O -1.34 0.07 -2.00
H -0.62 1.04 1.10
H -2.55 -0.85 -0.16
H 1.00 -0.89 -0.98
C 1.92 0.73 0.04
O 0.11 -1.77 1.05
H -2.63 -0.36 1.52
O 3.22 0.50 -0.20
H 3.70 0.83 0.56
N -1.22 0.64 0.38
SMILES: O=CCNS(=O)(=O)CC(=O)O

29
C14H11NO2S
H -1.46 2.15 3.84
C -1.40 -1.04 1.65
H 3.45 -0.99 -3.59
C -2.33 0.24 3.43
C -0.49 1.13 2.20
C 0.74 -1.32 -0.64
C -2.33 -0.92 2.66
H -3.06 -1.69 2.86
O -4.11 -0.54 4.67
C 1.90 -0.42 -1.23
H 0.44 1.42 -5.58
C -0.47 -0.02 1.40
C 0.99 0.90 -4.82
C 1.49 0.59 -0.18
H 1.87 1.58 0.05
H -1.38 -1.93 1.03
H 1.07 -2.26 -0.19
N -3.32 0.38 4.50
C 2.12 0.15 -4.95
H 0.23 1.92 2.02
C -1.42 1.27 3.22
S 0.47 0.97 -3.19
C 0.50 -0.18 0.33
H -0.06 -1.51 -1.35
C 2.57 -0.38 -3.71
H 2.89 -0.86 -1.07
O -3.29 1.41 5.16
H 2.62 -0.02 -5.89
C 1.77 -0.02 -2.65
SMILES: O=[N+]([O-])c1ccc(C2=C[C@H](c3cccs3)C2)cc1

21
C7H12OSi
H -0.52 -2.54 -1.60
H -2.20 -2.04 -1.45
C 2.62 0.39 1.84
C -0.62 0.64 -2.36
H -1.29 -2.53 -0.02
H -1.95 0.15 1.39
H -0.32 1.68 -2.25
O 3.04 1.48 4.03
H -2.87 0.66 -0.02
C 1.02 -0.21 0.05
H 1.84 -0.68 -0.48
H -1.60 0.61 -2.85
H 0.51 0.84 1.80
C 2.85 0.97 3.01
C -1.88 0.65 0.43
H -1.58 1.68 0.60
Si -0.68 -0.23 -0.71
H 0.09 0.15 -3.03
C -1.23 -2.00 -0.97
H 3.48 -0.06 1.35
C 1.30 0.36 1.23
SMILES: C[Si](C)(C)/C=C/C=C=O